## Conformers of CO[C@@]1(C(=O)O)[C@H](OC(F)(F)F)CCC[C@H]1C(C)=O (calculated, gas phase, atoms numbered as in the SMILES, hydrogens last, machine-learned potential, ±0.4 kJ/mol)

conformer: shape, energy above the lowest (kJ/mol)
- 1: C1-O2-C3-C4 -134°; O2-C3-C4-O5 -173°; C3-C4-O6-H23 0°; C3-C7-O8-C9 161°; C7-O8-C9-F10 -167°; O2 on C3 equatorial; C4 on C3 axial; O8 on C7 equatorial; C17 on C16 axial; hydrogen bond O6-H···O2 1.81 Å, 0.0
- 2: C1-O2-C3-C4 -134°; O2-C3-C4-O5 -173°; C3-C4-O6-H23 1°; C3-C7-O8-C9 169°; C7-O8-C9-F10 -42°; O2 on C3 equatorial; C4 on C3 axial; O8 on C7 equatorial; C17 on C16 axial; hydrogen bond O6-H···O2 1.81 Å, 0.0
- 3: C1-O2-C3-C4 64°; O2-C3-C4-O5 -163°; C3-C4-O6-H23 176°; C3-C7-O8-C9 128°; C7-O8-C9-F10 179°; O2 on C3 axial; C4 on C3 equatorial; O8 on C7 axial; C17 on C16 equatorial, 0.1
- 4: C1-O2-C3-C4 -66°; O2-C3-C4-O5 166°; C3-C4-O6-H23 -176°; C3-C7-O8-C9 148°; C7-O8-C9-F10 -55°; O2 on C3 equatorial; C4 on C3 axial; O8 on C7 equatorial; C17 on C16 axial, 4.5
- 5: C1-O2-C3-C4 22°; O2-C3-C4-O5 -141°; C3-C4-O6-H23 175°; C3-C7-O8-C9 134°; C7-O8-C9-F10 -65°; O2 on C3 axial; C4 on C3 equatorial; O8 on C7 axial; C17 on C16 equatorial, 5.1